## Geometry and vibrations, computed (isolated molecules, Å, at the energy minimum)

### COc1ncn(CN)c1N, C5H10N4O

Harmonic vibrations (cm^-1): 52, 82, 103, 175, 180, 203, 230, 246, 318, 343, 395, 442, 558, 624, 655, 714, 753, 768, 789, 840, 892, 915, 1017, 1131, 1146, 1187, 1199, 1202, 1225, 1235, 1281, 1354, 1389, 1405, 1417, 1465, 1492, 1494, 1508, 1514, 1533, 1650, 1670, 1682, 3047, 3083, 3122, 3137, 3160, 3252, 3513, 3514, 3585, 3602
Zero-point energy: 439.6 kJ/mol
Entropy at 298.15 K (vibrations below 60 cm^-1 counted as 60): 418.9 J/(mol K)
Rotational constants (GHz): 2.961, 0.875, 0.718

20
C5H10N4O
H 1.429 2.274 -0.154
H -0.290 0.968 2.745
H 0.996 -1.099 -3.355
N -1.817 1.918 1.744
H 2.341 -1.684 -2.366
H -1.837 -1.621 0.514
C -0.213 -0.457 0.359
C -0.426 1.573 1.852
O 0.466 -1.842 -1.490
C 0.502 -0.688 -0.790
C 0.996 1.290 -0.206
N 1.250 0.390 -1.142
C 1.303 -1.860 -2.640
N -1.139 -1.205 1.114
H -2.369 1.073 1.685
H -0.689 -1.956 1.619
N 0.124 0.838 0.719
H 1.188 -2.850 -3.070
H 0.173 2.476 1.950
H -1.988 2.462 0.910

### CC(=O)Cc1ccc(CC(=O)O)s1, C9H10O3S

Harmonic vibrations (cm^-1): 26, 36, 43, 44, 55, 107, 132, 201, 236, 314, 326, 344, 410, 463, 503, 512, 546, 580, 610, 649, 664, 698, 733, 768, 794, 818, 872, 879, 897, 945, 1020, 1022, 1063, 1152, 1155, 1169, 1207, 1226, 1254, 1289, 1308, 1313, 1381, 1398, 1407, 1456, 1461, 1470, 1483, 1538, 1603, 1774, 1827, 3042, 3044, 3059, 3104, 3111, 3113, 3166, 3201, 3215, 3771
Zero-point energy: 460.6 kJ/mol
Entropy at 298.15 K (vibrations below 60 cm^-1 counted as 60): 492.1 J/(mol K)
Rotational constants (GHz): 1.410, 0.369, 0.336

23
C9H10O3S
C -1.361 -0.162 -0.836
H -3.402 0.504 -0.675
H 3.014 1.093 -1.159
C 2.644 1.428 0.907
O -4.414 -1.183 0.953
S -0.546 1.187 -0.148
H 3.141 -0.659 0.900
O 2.984 2.425 1.501
C -2.809 -0.407 -0.580
H -4.526 -1.549 1.839
C 0.827 -0.416 -1.575
C 2.205 1.507 -0.553
H 1.653 -0.880 -2.094
H -3.205 -1.104 -1.319
H 1.621 -0.277 1.682
C -3.089 -0.987 0.788
C -0.503 -0.924 -1.574
C 2.647 0.065 1.547
O -2.278 -1.251 1.631
H 2.101 2.561 -0.804
C 0.962 0.729 -0.844
H -0.812 -1.818 -2.096
H 3.146 0.118 2.510